Distorted molecules: calculated forces (eV/Å, ±0.009) and positions (Å); atoms in the order of the SMILES, hydrogens last

# CC(=O)/N=C/C1CC1

Energy above the relaxed shape: 0.171 eV

atom Fx Fy Fz x y z
C1 -0.025 -0.783 0.293 -3.150 0.629 0.855
C2 -1.206 -0.273 -0.170 -2.114 0.426 -0.216
O3 0.511 0.150 0.109 -2.425 0.038 -1.324
N4 -1.150 1.098 0.448 -0.809 0.764 0.179
C5 2.792 -0.880 -0.259 0.080 0.000 -0.243
C6 -0.909 -0.408 -0.635 1.525 0.216 0.038
C7 -0.289 0.839 1.687 2.535 -0.270 -1.018
C8 0.008 -0.549 -1.105 2.378 -0.970 0.304
H9 0.530 0.284 0.225 -4.134 0.300 0.484
H10 -0.174 0.320 0.132 -3.141 1.672 1.130
H11 -0.154 0.329 -0.502 -2.871 0.053 1.762
H12 -0.413 -0.366 -0.253 -0.116 -0.880 -0.841
H13 0.276 0.818 0.328 1.731 1.090 0.592
H14 -0.232 -0.516 -0.816 2.102 -0.694 -1.879
H15 0.233 0.060 -0.179 3.377 0.379 -1.147
H16 -0.264 -0.307 0.195 1.930 -1.940 0.231
H17 0.466 0.181 0.504 3.163 -0.899 1.012

# COc1ccc(CC(=O)/N=C/C2CC2)cc1

Energy above the relaxed shape: 2.849 eV

atom Fx Fy Fz x y z
C1 0.058 0.045 0.026 3.691 0.195 2.466
O2 -0.030 0.163 0.142 3.082 -0.733 1.589
C3 1.625 0.191 0.251 1.724 -0.730 1.537
C4 7.079 1.446 1.643 1.149 -1.643 0.651
C5 -6.431 -9.718 -9.466 -0.098 -1.500 0.732
C6 -3.084 4.618 4.267 -1.065 -0.890 1.281
C7 0.261 -0.327 -0.304 -2.561 -0.908 1.091
C8 0.060 0.052 -0.053 -2.950 0.254 0.197
O9 -0.010 -0.047 0.013 -3.522 1.240 0.597
N10 0.044 0.041 0.009 -2.594 0.068 -1.147
C11 -0.047 -0.047 0.002 -1.552 0.656 -1.580
C12 0.018 0.022 0.022 -1.085 0.520 -2.960
C13 -0.009 0.006 -0.027 -0.338 1.690 -3.557
C14 -0.006 -0.005 0.004 0.412 0.461 -3.174
C15 -0.475 1.178 1.107 -0.479 0.017 2.157
C16 -0.085 0.162 0.154 0.907 0.105 2.294
H17 0.009 0.001 0.011 4.760 0.054 2.357
H18 0.005 -0.020 -0.003 3.431 1.221 2.198
H19 0.003 -0.010 -0.010 3.402 0.009 3.502
H20 -0.537 -0.111 -0.120 1.799 -2.285 0.074
H21 1.349 2.274 2.183 -0.662 -2.423 -0.168
H22 0.109 0.008 0.041 -3.084 -0.787 2.036
H23 0.042 -0.040 -0.037 -2.869 -1.841 0.622
H24 -0.004 -0.005 -0.004 -0.941 1.288 -0.925
H25 -0.007 -0.009 0.001 -1.714 -0.070 -3.608
H26 0.001 -0.002 0.014 -0.503 1.887 -4.605
H27 0.006 0.005 -0.002 -0.226 2.567 -2.938
H28 0.001 -0.003 0.004 1.035 0.498 -2.293
H29 0.000 0.000 0.002 0.763 -0.193 -3.957
H30 0.066 0.160 0.162 -1.108 0.675 2.741
H31 -0.013 -0.029 -0.030 1.325 0.817 2.989

# CSC[C@@](O)(S)C#N

Energy above the relaxed shape: 0.298 eV

atom Fx Fy Fz x y z
C1 0.650 -0.959 0.009 -1.541 1.600 -0.848
S2 0.016 -0.282 0.545 0.219 1.765 -0.495
C3 1.084 -0.929 -2.558 0.405 0.522 0.818
C4 0.356 3.125 -0.003 0.634 -0.964 0.298
O5 -0.445 -0.887 -0.493 -0.522 -1.288 -0.360
S6 0.185 0.181 -0.533 2.122 -1.081 -0.726
C7 0.088 -1.552 1.606 0.891 -1.768 1.457
N8 -0.020 0.526 -0.563 1.029 -2.458 2.384
H9 -0.137 -0.339 -0.014 -1.710 0.652 -1.329
H10 -0.152 0.233 0.362 -2.154 1.678 0.031
H11 -0.399 1.044 -0.591 -1.751 2.350 -1.559
H12 -1.846 0.020 1.316 -0.438 0.519 1.411
H13 1.148 0.531 0.862 1.254 0.776 1.375
H14 -0.529 -0.317 -0.392 -0.293 -2.108 -0.801
H15 0.001 -0.397 0.446 1.779 -0.055 -1.561